**Bond strengths (computed, isolated molecules, 298.15 K, ±0.02 eV)**

C#CCC=C=CC#N

bond  radicals formed                       bond dissociation enthalpy (eV)
C-C   [C]#C + [CH2]C=C=CC#N                 4.829
C-C   C#C[CH2] + [CH]=C=CC#N                2.821
C-C   [CH]=C=CCC#C + [C]#N                  4.718
C-H   [C]#CCC=C=CC#N + hydrogen atom, [H]   5.796
C-H   C#C[CH]C=C=CC#N + hydrogen atom, [H]  3.474
C-H   C#CC[C]=C=CC#N + hydrogen atom, [H]   3.764
C-H   C#CCC=C=[C]C#N + hydrogen atom, [H]   3.788

C#CCC=C=C[SiH3]

bond  radicals formed                          bond dissociation enthalpy (eV)
C-C   [C]#C + [CH2]C=C=C[SiH3]                 4.812
C-C   C#C[CH2] + [CH]=C=C[SiH3]                2.946
C-Si  [CH]=C=CCC#C + [SiH3]                    3.408
C-H   [C]#CCC=C=C[SiH3] + hydrogen atom, [H]   5.782
C-H   C#C[CH]C=C=C[SiH3] + hydrogen atom, [H]  3.429
C-H   C#CC[C]=C=C[SiH3] + hydrogen atom, [H]   3.926
C-H   C#CCC=C=[C][SiH3] + hydrogen atom, [H]   3.611
Si-H  C#CCC=C=C[SiH2] + hydrogen atom, [H]     3.926